# Electron affinities of radicals (calculated, isolated molecules, 298.15 K, machine-learned potential, ±0.5 kcal/mol)

| radical | anion | electron affinity (kcal/mol) |
| --- | --- | --- |
| [CH2]S(=O)CC(S)CC=O | [CH2-]S(=O)CC(S)CC=O | 49.9 |
| CS(=O)[CH]C(S)CC=O | CS(=O)[CH-]C(S)CC=O | 52.0 |
| CS(=O)CC([S])CC=O | CS(=O)CC([S-])CC=O | 64.5 |
| CS(=O)CC(S)[CH]C=O | CS(=O)CC(S)[CH-]C=O | 58.7 |
| CSC[N]C(=O)CF | CSC[N-]C(=O)CF | 74.5 |
| CSCNC(=O)[CH]F | CSCNC(=O)[CH-]F | 39.7 |
| CC(=O)C=C([O])C(N)=O | CC(=O)C=C([O-])C(N)=O | 74.3 |
| CC(=O)C=C(O)C([NH])=O | CC(=O)C=C(O)C([NH-])=O | 86.5 |
| FCC1=N[N]C=C1 | FCc1cc[n-]n1 | 73.3 |
| [C]#Cc1ccncc1C | [C-]#Cc1ccncc1C | 82.8 |